**Reaction thermochemistry, calculated (isolated molecules, 298.15 K, from a machine-learned potential, ±2 kJ/mol)**

reaction: type | reaction enthalpy (kJ/mol) | ΔG (kJ/mol)
- O=C(CCCO)OCO ⇌ C=CCC(=O)OCO + O: reverse of the addition of water to the C=C bond | 42 | -9
- O=C(CCCBr)OCO ⇌ C=CCC(=O)OCO + Br: reverse of the addition of hydrogen bromide to the C=C bond | 77 | 30
- CC(Cl)CC(=O)OCO ⇌ C=CCC(=O)OCO + Cl: reverse of the addition of hydrogen chloride to the C=C bond | 74 | 28
- CC(Br)CC(=O)OCO ⇌ C=CCC(=O)OCO + Br: reverse of the addition of hydrogen bromide to the C=C bond | 82 | 35
- C=CCOC(=O)CC1CC=CCC1 ⇌ C=CCOC(=O)CC=C + C=CC=C: reverse of the Diels-Alder reaction with 1,3-butadiene | 171 | 107
- C=CCC(=O)OCC1CC=CCC1 ⇌ C=CCOC(=O)CC=C + C=CC=C: reverse of the Diels-Alder reaction with 1,3-butadiene | 171 | 108
- C=CC + C=CCC(=O)OC ⇌ C=CCOC(=O)CC=C + C: reverse of the exchange of groups with methane | -15 | -6
- C=CCOC(=O)CC(C)Br ⇌ C=CCOC(=O)CC=C + Br: reverse of the addition of hydrogen bromide to the C=C bond | 83 | 37